**Calculated effects of one substituent (gas phase, 298.15 K, machine-learned potential, ±0.4 kcal/mol)**

Bond dissociation enthalpy:

| substituent | molecule | product | bond dissociation enthalpy (kcal/mol) |
| --- | --- | --- | --- |
| chloro | O=S(=O)(O)OCC(O)CCl | [CH2]OS(=O)(=O)O + O[CH]CCl | 90.5 |
| trifluoromethyl | O=S(=O)(O)OCC(O)CC(F)(F)F | [CH2]OS(=O)(=O)O + O[CH]CC(F)(F)F | 90.6 |
| fluoro | O=S(=O)(O)OCC(O)CF | [CH2]OS(=O)(=O)O + O[CH]CF | 91.4 |
| vinyl | C=CCC(O)COS(=O)(=O)O | C=CC[CH]O + [CH2]OS(=O)(=O)O | 92.7 |
| H | CC(O)COS(=O)(=O)O | C[CH]O + [CH2]OS(=O)(=O)O | 93.5 |

| substituent | molecule | product | bond dissociation enthalpy (kcal/mol) |
| --- | --- | --- | --- |
| chloro | CC(C)(F)CCl | [CH3] + C[C](F)CCl | 89.6 |
| hydroxymethyl | CC(C)(F)CCO | [CH3] + C[C](F)CCO | 90.8 |
| cyclopropyl | CC(C)(F)CC1CC1 | [CH3] + C[C](F)CC1CC1 | 91.0 |
| phenyl | CC(C)(F)Cc1ccccc1 | [CH3] + C[C](F)Cc1ccccc1 | 91.2 |
| methoxy | COCC(C)(C)F | COC[C](C)F + [CH3] | 91.9 |

Deprotonation enthalpy:

| substituent | molecule | product | deprotonation enthalpy (kcal/mol) |
| --- | --- | --- | --- |
| trimethylsilyl | C[Si](C)(C)C(=O)CC(N)=O | C[Si](C)(C)C(=O)[CH-]C(N)=O | 335.1 |
| vinyl | C=CC(=O)CC(N)=O | C=CC(=O)[CH-]C(N)=O | 336.5 |
| H | NC(=O)CC=O | NC(=O)[CH-]C=O | 337.6 |
| methylthio | CSC(=O)CC(N)=O | CSC(=O)[CH-]C(N)=O | 338.5 |
| amino | NC(=O)CC(N)=O | NC(=O)[CH-]C(N)=O | 348.4 |